A relaxed molecule, computed positions (Å). Atoms in the order of the SMILES, hydrogens last

CC#CC(=O)/C=C\[C@@H](O)Cl

Bonds of each atom but hydrogen, with their lengths:
C1: C2 1.45, H11 1.08, H12 1.08, H13 1.10
C2: C1 1.45, C3 1.21
C3: C2 1.21, C4 1.45
C4: C3 1.45, O5 1.22, C6 1.48
O5: C4 1.22
C6: C4 1.48, C7 1.34, H14 1.08
C7: C6 1.34, C8 1.50, H15 1.08
C8: C7 1.50, O9 1.36, Cl10 1.84, H16 1.08
O9: C8 1.36, H17 0.97
Cl10: C8 1.84

Double bonds: C4=O5, C6=C7
Triple bond: C2#C3

C8 [C@@H]: H16, O9, Cl10 clockwise seen from C7
C6=C7 Z: C4 and C8 on the same side

atom  x (Å)  y (Å)  z (Å)
C1    -0.46  3.39   2.29
C2    -0.15  2.24   1.46
C3    0.13   1.28   0.78
C4    0.47   0.13   -0.03
O5    1.64   -0.12  -0.29
C6    -0.69  -0.69  -0.45
C7    -0.69  -1.83  -1.16
C8    0.43   -2.60  -1.80
O9    1.53   -1.92  -2.21
Cl10  0.84   -3.89  -0.55
H11   -0.01  3.28   3.27
H12   -1.53  3.52   2.40
H13   -0.05  4.30   1.83
H14   -1.64  -0.32  -0.09
H15   -1.65  -2.30  -1.30
H16   0.05   -3.17  -2.63
H17   1.78   -1.28  -1.52